Heats of reaction, computed (isolated molecules, 298.15 K, ±0.8 kcal/mol)

reaction	type	reaction enthalpy (kcal/mol)	Gibbs energy of reaction (kcal/mol)	log10 K
COc1cc(Cl)ccn1 + chlorine, ClCl ⇌ ClCOc1cc(Cl)ccn1 + hydrogen chloride, Cl	chlorination of a saturated carbon	-29.1	-28.4	20.8
COc1cc(Cl)ccn1 + chlorine, ClCl ⇌ COc1cc(Cl)cc(Cl)n1 + hydrogen chloride, Cl	chlorination of the aromatic ring	-30.1	-29.6	21.7
COc1cc(Cl)ccn1 + nitric acid, O[N+](=O)[O-] ⇌ COc1cc(Cl)cc([N+](=O)[O-])n1 + water, O	nitration of the aromatic ring with nitric acid	-28.0	-26.6	19.5
COc1cc(Cl)ccn1 + nitric acid, O[N+](=O)[O-] ⇌ COc1cc(Cl)c([N+](=O)[O-])cn1 + water, O	nitration of the aromatic ring with nitric acid	-22.3	-21.0	15.4
COc1cc(Cl)ccn1 + chlorine, ClCl ⇌ COc1cc(Cl)c(Cl)cn1 + hydrogen chloride, Cl	chlorination of the aromatic ring	-26.0	-25.5	18.7
Nc1ccc(Cc2ccccc2)o1 + methane, C ⇌ Cc1ccc(N)o1 + toluene, Cc1ccccc1	exchange of groups with methane	2.3	-0.7	0.5
Nc1ccc(Cc2ccccc2)o1 + nitric acid, O[N+](=O)[O-] ⇌ Nc1ccc(Cc2ccccc2[N+](=O)[O-])o1 + water, O	nitration of the aromatic ring with nitric acid	-28.7	-26.6	19.5
Nc1ccc(Cc2ccccc2)o1 + nitric acid, O[N+](=O)[O-] ⇌ Nc1cc([N+](=O)[O-])c(Cc2ccccc2)o1 + water, O	nitration of the aromatic ring with nitric acid	-29.9	-27.9	20.5
Nc1ccc(Cc2ccccc2)o1 + chlorine, ClCl ⇌ Nc1cc(Cl)c(Cc2ccccc2)o1 + hydrogen chloride, Cl	chlorination of the aromatic ring	-27.4	-26.7	19.6
Nc1ccc(Cc2ccccc2)o1 + chlorine, ClCl ⇌ Nc1ccc(C(Cl)c2ccccc2)o1 + hydrogen chloride, Cl	chlorination of a saturated carbon	-28.3	-27.5	20.2
Nc1ccc(Cc2ccccc2)o1 + chlorine, ClCl ⇌ Nc1ccc(Cc2ccccc2Cl)o1 + hydrogen chloride, Cl	chlorination of the aromatic ring	-29.9	-29.0	21.3
COC(=O)c1c[nH]c(O)n1 + methane, C ⇌ methyl formate, COC=O + Cc1c[nH]c(O)n1	exchange of groups with methane	8.0	5.7	-4.2
COC(=O)c1c[nH]c(O)n1 + chlorine, ClCl ⇌ COC(=O)c1nc(O)[nH]c1Cl + hydrogen chloride, Cl	chlorination of the aromatic ring	-24.2	-23.7	17.4
COC(=O)c1c[nH]c(O)n1 + nitric acid, O[N+](=O)[O-] ⇌ COC(=O)c1nc(O)[nH]c1[N+](=O)[O-] + water, O	nitration of the aromatic ring with nitric acid	-21.7	-20.3	14.9
COC(=O)c1c[nH]c(O)n1 + water, O ⇌ methanol, CO + O=C(O)c1c[nH]c(O)n1	hydrolysis of the C(=O)-O bond	3.7	2.8	-2.0
COC(=O)c1c[nH]c(O)n1 + chlorine, ClCl ⇌ O=C(OCCl)c1c[nH]c(O)n1 + hydrogen chloride, Cl	chlorination of a saturated carbon	-28.4	-27.6	20.3
COC(=O)c1nc2ccc(F)cc2[nH]1 + chlorine, ClCl ⇌ COC(=O)c1nc2cc(Cl)c(F)cc2[nH]1 + hydrogen chloride, Cl	chlorination of the aromatic ring	-25.9	-25.4	18.6
COC(=O)c1nc2ccc(F)cc2[nH]1 + chlorine, ClCl ⇌ COC(=O)c1nc2ccc(F)c(Cl)c2[nH]1 + hydrogen chloride, Cl	chlorination of the aromatic ring	-26.6	-26.2	19.2
COC(=O)c1nc2ccc(F)cc2[nH]1 + water, O ⇌ methanol, CO + O=C(O)c1nc2ccc(F)cc2[nH]1	hydrolysis of the C(=O)-O bond	3.2	2.2	-1.6
COC(=O)c1nc2ccc(F)cc2[nH]1 + nitric acid, O[N+](=O)[O-] ⇌ COC(=O)c1nc2c([N+](=O)[O-])cc(F)cc2[nH]1 + water, O	nitration of the aromatic ring with nitric acid	-23.6	-22.2	16.3
COC(=O)c1nc2ccc(F)cc2[nH]1 + nitric acid, O[N+](=O)[O-] ⇌ COC(=O)c1nc2ccc(F)c([N+](=O)[O-])c2[nH]1 + water, O	nitration of the aromatic ring with nitric acid	-24.7	-23.2	17.0
COC(=O)c1nc2ccc(F)cc2[nH]1 + methane, C ⇌ methyl formate, COC=O + Cc1nc2ccc(F)cc2[nH]1	exchange of groups with methane	5.6	2.9	-2.1
COC(=O)c1nc2ccc(F)cc2[nH]1 + chlorine, ClCl ⇌ O=C(OCCl)c1nc2ccc(F)cc2[nH]1 + hydrogen chloride, Cl	chlorination of a saturated carbon	-27.4	-26.4	19.3
Nc1ccnc(-c2ccccc2)c1 + nitric acid, O[N+](=O)[O-] ⇌ Nc1ccnc(-c2ccc([N+](=O)[O-])cc2)c1 + water, O	nitration of the aromatic ring with nitric acid	-31.1	-29.7	21.8
Nc1ccnc(-c2ccccc2)c1 + chlorine, ClCl ⇌ Nc1ccnc(-c2ccccc2)c1Cl + hydrogen chloride, Cl	chlorination of the aromatic ring	-27.2	-26.6	19.5
Nc1ccnc(-c2ccccc2)c1 + nitric acid, O[N+](=O)[O-] ⇌ Nc1cc(-c2ccccc2)nc([N+](=O)[O-])c1 + water, O	nitration of the aromatic ring with nitric acid	-30.1	-28.7	21.0
Nc1ccnc(-c2ccccc2)c1 + chlorine, ClCl ⇌ Nc1ccnc(-c2cccc(Cl)c2)c1 + hydrogen chloride, Cl	chlorination of the aromatic ring	-29.7	-29.1	21.4
NC(=O)c1ccc(O)cc1 + methane, C ⇌ Cc1ccc(O)cc1 + formamide, NC=O	exchange of groups with methane	9.3	6.1	-4.5
NC(=O)c1ccc(O)cc1 + water, O ⇌ ammonia, N + O=C(O)c1ccc(O)cc1	hydrolysis of the C(=O)-N bond	-0.6	-0.4	0.3
NC(=O)c1ccc(O)cc1 + chlorine, ClCl ⇌ NC(=O)c1ccc(O)cc1Cl + hydrogen chloride, Cl	chlorination of the aromatic ring	-26.7	-26.1	19.1
NC(=O)c1ccc(O)cc1 + nitric acid, O[N+](=O)[O-] ⇌ NC(=O)c1ccc(O)cc1[N+](=O)[O-] + water, O	nitration of the aromatic ring with nitric acid	-23.8	-22.3	16.4
NC(=O)c1ccc(O)cc1 + chlorine, ClCl ⇌ NC(=O)c1ccc(O)c(Cl)c1 + hydrogen chloride, Cl	chlorination of the aromatic ring	-30.3	-29.6	21.7
NC(=O)c1ccc(O)cc1 + nitric acid, O[N+](=O)[O-] ⇌ NC(=O)c1ccc(O)c([N+](=O)[O-])c1 + water, O	nitration of the aromatic ring with nitric acid	-33.1	-31.1	22.8
CC(=O)OCCCCCC#N + water, O ⇌ CC(=O)OCCCCCC(N)=O	addition of water to the C≡N bond	-17.2	-5.9	4.4
CC(=O)OCCCCCC#N + chlorine, ClCl ⇌ N#CCCCCCOC(=O)CCl + hydrogen chloride, Cl	chlorination of a saturated carbon	-21.7	-21.8	16.0
CC(=O)OCCCCCC#N + methane, C ⇌ ethane, CC + N#CCCCCCOC=O	exchange of groups with methane	11.1	10.1	-7.4
CC(=O)OCCCCCC#N + water, O ⇌ acetic acid, CC(=O)O + N#CCCCCCO	hydrolysis of the C(=O)-O bond	5.0	2.1	-1.5
CC(=O)OCCCCCC#N + methane, C ⇌ acetonitrile, CC#N + CCCCCOC(C)=O	exchange of groups with methane	3.3	0.4	-0.3
CC(=O)OCCCCCC#N + chlorine, ClCl ⇌ CC(=O)OCCCC(Cl)CC#N + hydrogen chloride, Cl	chlorination of a saturated carbon	-30.3	-29.9	21.9
C1OCC2CCC2S1 + chlorine, ClCl ⇌ ClC1OCC2CCC2S1 + hydrogen chloride, Cl	chlorination of a saturated carbon	-30.7	-30.2	22.1
C1OCC2CCC2S1 + hydrogen peroxide, OO ⇌ O=S1COCC2CCC21 + water, O	oxidation of the sulfur atom with hydrogen peroxide	-49.0	-47.7	34.9
C1OCC2CCC2S1 + hydrogen, [H][H] ⇌ C1CCOCSCC1	opening of the four-membered ring with hydrogen	-27.9	-19.9	14.6
C1OCC2CCC2S1 + chlorine, ClCl ⇌ ClC1OCSC2CCC12 + hydrogen chloride, Cl	chlorination of a saturated carbon	-31.0	-30.5	22.3
C1OCC2CCC2S1 + hydrogen, [H][H] ⇌ CCC1COCSC1	opening of the four-membered ring with hydrogen	-34.4	-27.3	20.0
c1cc(C2=NNCC2)ccn1 + chlorine, ClCl ⇌ Clc1cnccc1C1=NNCC1 + hydrogen chloride, Cl	chlorination of the aromatic ring	-26.3	-25.5	18.7
c1cc(C2=NNCC2)ccn1 + hydrogen, [H][H] ⇌ c1cc(C2CCNN2)ccn1	hydrogenation of the C=N bond	-8.0	0.6	-0.5
c1cc(C2=NNCC2)ccn1 + chlorine, ClCl ⇌ ClC1CC(c2ccncc2)=NN1 + hydrogen chloride, Cl	chlorination of a saturated carbon	-33.6	-33.0	24.2
c1cc(C2=NNCC2)ccn1 + nitric acid, O[N+](=O)[O-] ⇌ O=[N+]([O-])c1cnccc1C1=NNCC1 + water, O	nitration of the aromatic ring with nitric acid	-24.1	-22.4	16.4
c1cc(C2=NNCC2)ccn1 + chlorine, ClCl ⇌ ClC1CNN=C1c1ccncc1 + hydrogen chloride, Cl	chlorination of a saturated carbon	-28.6	-27.9	20.5
c1cc(C2=NNCC2)ccn1 + chlorine, ClCl ⇌ Clc1cc(C2=NNCC2)ccn1 + hydrogen chloride, Cl	chlorination of the aromatic ring	-31.0	-30.5	22.3
c1cc(C2=NNCC2)ccn1 + nitric acid, O[N+](=O)[O-] ⇌ O=[N+]([O-])c1cc(C2=NNCC2)ccn1 + water, O	nitration of the aromatic ring with nitric acid	-29.3	-27.9	20.4
CCS(=O)(=O)NCc1ccccc1 + chlorine, ClCl ⇌ CCS(=O)(=O)NC(Cl)c1ccccc1 + hydrogen chloride, Cl	chlorination of a saturated carbon	-28.4	-27.7	20.3
CCS(=O)(=O)NCc1ccccc1 + methane, C ⇌ CCS(=O)(=O)NC + toluene, Cc1ccccc1	exchange of groups with methane	5.3	1.4	-1.0
CCS(=O)(=O)NCc1ccccc1 + chlorine, ClCl ⇌ CCS(=O)(=O)NCc1cccc(Cl)c1 + hydrogen chloride, Cl	chlorination of the aromatic ring	-29.4	-28.6	21.0
CCS(=O)(=O)NCc1ccccc1 + methane, C ⇌ ethane, CC + CS(=O)(=O)NCc1ccccc1	exchange of groups with methane	4.1	3.0	-2.2
CCS(=O)(=O)NCc1ccccc1 + chlorine, ClCl ⇌ CCS(=O)(=O)NCc1ccccc1Cl + hydrogen chloride, Cl	chlorination of the aromatic ring	-30.2	-29.3	21.5
CCS(=O)(=O)NCc1ccccc1 + nitric acid, O[N+](=O)[O-] ⇌ CCS(=O)(=O)NCc1ccccc1[N+](=O)[O-] + water, O	nitration of the aromatic ring with nitric acid	-28.1	-26.3	19.3
CCS(=O)(=O)NCc1ccccc1 + nitric acid, O[N+](=O)[O-] ⇌ CCS(=O)(=O)NCc1cccc([N+](=O)[O-])c1 + water, O	nitration of the aromatic ring with nitric acid	-30.1	-28.4	20.8
CCS(=O)(=O)NCc1ccccc1 + chlorine, ClCl ⇌ O=S(=O)(CCCl)NCc1ccccc1 + hydrogen chloride, Cl	chlorination of a saturated carbon	-26.8	-26.1	19.2
OCCC1C=C1c1ccc(Cl)cc1 ⇌ O=CCC1C=C1c1ccc(Cl)cc1 + hydrogen, [H][H]	loss of hydrogen from the alcohol	16.1	7.3	-5.4
OCCC1C=C1c1ccc(Cl)cc1 + methane, C ⇌ CC1C=C1c1ccc(Cl)cc1 + ethanol, CCO	exchange of groups with methane	3.6	0.9	-0.6
OCCC1C=C1c1ccc(Cl)cc1 + chlorine, ClCl ⇌ OCCC1(Cl)C=C1c1ccc(Cl)cc1 + hydrogen chloride, Cl	chlorination of a saturated carbon	-35.4	-34.1	25.0
OCCC1C=C1c1ccc(Cl)cc1 + chlorine, ClCl ⇌ OCCC1C=C1c1ccc(Cl)c(Cl)c1 + hydrogen chloride, Cl	chlorination of the aromatic ring	-27.3	-26.5	19.4
OCCC1C=C1c1ccc(Cl)cc1 + bromine, BrBr ⇌ OCCC1C(Br)C1(Br)c1ccc(Cl)cc1	addition of bromine to the C=C bond	-44.1	-31.8	23.3
OCCC1C=C1c1ccc(Cl)cc1 + chlorine, ClCl ⇌ OCC(Cl)C1C=C1c1ccc(Cl)cc1 + hydrogen chloride, Cl	chlorination of a saturated carbon	-32.9	-31.8	23.3
OCCC1C=C1c1ccc(Cl)cc1 ⇌ C=CC1C=C1c1ccc(Cl)cc1 + water, O	loss of water	7.0	-4.4	3.2
OCCC1C=C1c1ccc(Cl)cc1 + hydrogen chloride, Cl ⇌ OCCC1C(Cl)C1c1ccc(Cl)cc1	addition of hydrogen chloride to the C=C bond	-32.7	-21.6	15.8
NCOC(=S)CCc1ccccc1 + chlorine, ClCl ⇌ NC(Cl)OC(=S)CCc1ccccc1 + hydrogen chloride, Cl	chlorination of a saturated carbon	-28.2	-27.6	20.2
NCOC(=S)CCc1ccccc1 + nitric acid, O[N+](=O)[O-] ⇌ NCOC(=S)CCc1ccc([N+](=O)[O-])cc1 + water, O	nitration of the aromatic ring with nitric acid	-29.3	-28.2	20.7
NCOC(=S)CCc1ccccc1 + chlorine, ClCl ⇌ NCOC(=S)CCc1ccc(Cl)cc1 + hydrogen chloride, Cl	chlorination of the aromatic ring	-29.3	-28.7	21.0
NCOC(=S)CCc1ccccc1 + chlorine, ClCl ⇌ NCOC(=S)CC(Cl)c1ccccc1 + hydrogen chloride, Cl	chlorination of a saturated carbon	-28.1	-27.8	20.4
NCOC(=S)CCc1ccccc1 + nitric acid, O[N+](=O)[O-] ⇌ NCOC(=S)CCc1cccc([N+](=O)[O-])c1 + water, O	nitration of the aromatic ring with nitric acid	-29.8	-28.2	20.7
NCOC(=S)CCc1ccccc1 + chlorine, ClCl ⇌ NCOC(=S)CCc1cccc(Cl)c1 + hydrogen chloride, Cl	chlorination of the aromatic ring	-26.9	-26.7	19.6
NCOC(=S)CCc1ccccc1 + methane, C ⇌ CCC(=S)OCN + toluene, Cc1ccccc1	exchange of groups with methane	4.6	0.7	-0.5
NCOC(=S)CCc1ccccc1 + methane, C ⇌ CCCc1ccccc1 + NCOC=S	exchange of groups with methane	10.5	7.2	-5.3